# Enthalpies of isomers, calculated (gas phase, 298.15 K)

## C7H13N3OS (±0.9 kJ/mol)

{"isomer": "C[C@@H]1C[C@@]2(/C=N\\O)CNN[C@H]2S1", "relative_enthalpy_kj_per_mol": 9}
{"isomer": "C[C@@H]1C[C@]2(/C=N/O)CNN[C@H]2S1", "relative_enthalpy_kj_per_mol": 54}
{"isomer": "C[C@@H]1C[C@@]2(/C=N/O)CNN[C@H]2S1", "relative_enthalpy_kj_per_mol": 0}
{"isomer": "C[C@@H]1C[C@]2(/C=N\\O)CNN[C@@H]2S1", "relative_enthalpy_kj_per_mol": 4}

## C6H10O3 (±0.8 kJ/mol)

{"isomer": "COC(=O)C/C=C\\CO", "relative_enthalpy_kj_per_mol": 0}
{"isomer": "COC(=O)C/C=C/CO", "relative_enthalpy_kj_per_mol": 1}

## C9H13NS (±2 kJ/mol)

{"isomer": "CSc1cccnc1C(C)C", "relative_enthalpy_kj_per_mol": 12}
{"isomer": "CCc1cccc(NCS)c1", "relative_enthalpy_kj_per_mol": 10}
{"isomer": "CC(C)c1csc(C2CC2)n1", "relative_enthalpy_kj_per_mol": 66}
{"isomer": "CC(C)c1nc(C2CC2)cs1", "relative_enthalpy_kj_per_mol": 67}
{"isomer": "Cc1c(S)cccc1N(C)C", "relative_enthalpy_kj_per_mol": 47}
{"isomer": "C#CC[C@@H](C=C)N/C=C\\SC", "relative_enthalpy_kj_per_mol": 304}
{"isomer": "N[C@@H](CS)Cc1ccccc1", "relative_enthalpy_kj_per_mol": 0}
{"isomer": "C/C=C/N(C)Cc1cccs1", "relative_enthalpy_kj_per_mol": 113}